# Effects of one substituent (computed, isolated molecules, 298.15 K, ±2 kJ/mol)

## Bond dissociation enthalpy

substituent	molecule	product	bond dissociation enthalpy (kJ/mol)
H	CCc1ccc[nH]1	CCc1c[c]c[nH]1 + [H]	498
benzyl	CCc1ccc(Cc2ccccc2)[nH]1	CCc1c[c]c(Cc2ccccc2)[nH]1 + [H]	499
propynyl	CC#Cc1ccc(CC)[nH]1	CC#Cc1[c]cc(CC)[nH]1 + [H]	501
ethynyl	C#Cc1ccc(CC)[nH]1	C#Cc1[c]cc(CC)[nH]1 + [H]	502
fluoro	CCc1ccc(F)[nH]1	CCc1c[c]c(F)[nH]1 + [H]	507

substituent	molecule	product	bond dissociation enthalpy (kJ/mol)
amino	CSCCC(C)N	CS[CH]CC(C)N + [H]	386
aminomethyl	CSCCC(C)CN	CS[CH]CC(C)CN + [H]	386
cyclopropyl	CSCCC(C)C1CC1	CS[CH]CC(C)C1CC1 + [H]	387
tert-butyl	CSCCC(C)C(C)(C)C	CS[CH]CC(C)C(C)(C)C + [H]	387
methoxycarbonyl	COC(=O)C(C)CCSC	COC(=O)C(C)C[CH]SC + [H]	388

## Hydrolysis of the C(=O)-O bond with O

substituent	molecule	product	reaction enthalpy (kJ/mol)
H	C=CC(OC(C)=O)C1CCC1	C=CC(O)C1CCC1 + CC(=O)O	14
ethyl	C=CC(OC(=O)CCC)C1CCC1	C=CC(O)C1CCC1 + CCCC(=O)O	15
cyanomethyl	C=CC(OC(=O)CCC#N)C1CCC1	C=CC(O)C1CCC1 + N#CCCC(=O)O	16
benzyl	C=CC(OC(=O)CCc1ccccc1)C1CCC1	C=CC(O)C1CCC1 + O=C(O)CCc1ccccc1	21
4-methylphenyl	C=CC(OC(=O)Cc1ccc(C)cc1)C1CCC1	C=CC(O)C1CCC1 + Cc1ccc(CC(=O)O)cc1	23